## Reaction enthalpies from bond strengths (computed, gas phase, 298.15 K, bond dissociation enthalpies in kJ/mol, from a machine-learned potential, ±2 kJ/mol)

CCCC(C)(C)C(=O)O + S → CCCS + CC(C)C(=O)O; broken C-C in CCCC(C)(C)C(=O)O 330.3, S-H in S 380.5; formed C-S in CCCS 312.7, C-H in CC(C)C(=O)O 375.8; ΔH 710.8 - 688.5 = 22.3 kJ/mol

CCCC(C)(C)C(C)(C)C + Cl → CC(C)(C)Cl + CCCC(C)C; broken C-C in CCCC(C)(C)C(C)(C)C 323.1, Cl-H in Cl 431.1; formed C-Cl in CC(C)(C)Cl 357.3, C-H in CCCC(C)C 404.5; ΔH 754.2 - 761.8 = -7.6 kJ/mol

CCCC(C)(C)C(C)=O + N → CN + CCCC(C)C(C)=O; broken C-C in CCCC(C)(C)C(C)=O 324.8, N-H in N 448.6; formed C-N in CN 352.4, C-H in CCCC(C)C(C)=O 370.4; ΔH 773.4 - 722.8 = 50.6 kJ/mol

CCCC(C)(C)CC + ClCl → CCC(C)(C)CCl + CCCl; broken C-C in CCCC(C)(C)CC 370.6, Cl-Cl in ClCl 242.0; formed C-Cl in CCC(C)(C)CCl 362.0, C-Cl in CCCl 354.2; ΔH 612.6 - 716.2 = -103.6 kJ/mol

CCCC(C)(C)CO + Br → CC(C)(CO)CBr + CC; broken C-C in CCCC(C)(C)CO 366.5, Br-H in Br 364.7; formed C-Br in CC(C)(CO)CBr 303.8, C-H in CC 422.8; ΔH 731.2 - 726.6 = 4.6 kJ/mol